**Interaction energies (computed, isolated molecules, molecules kept rigid in the shapes that they have in contact, zero with the same shapes far apart, machine-learned potential, ±0.1 kcal/mol)**

CC(N)(N)O and OC=O, O···H

distance (Å): energy (kcal/mol)
1.33: -2.9
1.53: -9.8
1.73: -11.2
1.93: -10.5
2.13: -9.0
2.43: -6.6
2.73: -4.7
3.23: -2.7
3.73: -1.5
4.73: -0.6
5.73: -0.2
7.73: -0.1

N#CCBCN and Fc1ccccc1, B···C

2.35: -4.3
2.55: -8.0
2.75: -8.9
2.95: -8.4
3.15: -7.4
3.45: -5.7
3.75: -4.2
4.25: -2.6
4.75: -1.6
5.75: -0.6
6.75: -0.3
8.75: -0.1

C[C@@H](Br)C(N)=O and NC=O, H···O

1.44: -5.2
1.64: -14.0
1.84: -15.9
2.04: -14.9
2.24: -12.9
2.54: -9.8
2.84: -7.3
3.34: -4.5
3.84: -2.9
4.84: -1.4
5.84: -0.7
7.84: -0.3

COCCCBr and Nc1ccccc1, O···H

1.67: -3.2
1.87: -6.0
2.07: -6.7
2.27: -6.3
2.47: -5.6
2.77: -4.4
3.07: -3.3
3.57: -2.1
4.07: -1.3
5.07: -0.5
6.07: -0.2
8.07: -0.1